**Reaction enthalpies from bond strengths (computed, isolated molecules, 298.15 K, bond dissociation enthalpies in kcal/mol, ±0.5 kcal/mol)**

CC(C)(C)CC(N)O + chlorine, ClCl -> NC(O)Cl + CC(C)(C)CCl: ΔH -27.7 kcal/mol
  broken: C-C in CC(C)(C)CC(N)O 84.9, Cl-Cl in chlorine, ClCl 57.8
  formed: C-Cl in NC(O)Cl 84.3, C-Cl in CC(C)(C)CCl 86.1